Calculated conformers (gas phase, atoms numbered as in the SMILES, hydrogens last, from a machine-learned potential, ±0.4 kJ/mol)

**O/N=C/C1(COc2nc(F)cs2)CCCCCC1**

conformer: shape, relative energy (kJ/mol)
- 1: H19-O1-N2-C3 -178°; N2-C3-C4-C5 -138°; C3-C4-C5-O6 58°; C4-C5-O6-C7 -180°; C5-O6-C7-N8 2°, 0.0
- 2: H19-O1-N2-C3 -179°; N2-C3-C4-C5 -126°; C3-C4-C5-O6 -63°; C4-C5-O6-C7 -180°; C5-O6-C7-N8 1°, 0.9
- 3: H19-O1-N2-C3 180°; N2-C3-C4-C5 115°; C3-C4-C5-O6 -69°; C4-C5-O6-C7 94°; C5-O6-C7-N8 8°, 2.1
- 4: H19-O1-N2-C3 -179°; N2-C3-C4-C5 -16°; C3-C4-C5-O6 -70°; C4-C5-O6-C7 -180°; C5-O6-C7-N8 3°, 2.8
- 5: H19-O1-N2-C3 -180°; N2-C3-C4-C5 109°; C3-C4-C5-O6 172°; C4-C5-O6-C7 -179°; C5-O6-C7-N8 2°, 3.7

**O/N=C\C1(COc2nc(F)cs2)CCCCCC1**

- 1: H19-O1-N2-C3 -179°; N2-C3-C4-C5 63°; C3-C4-C5-O6 61°; C4-C5-O6-C7 179°; C5-O6-C7-N8 -4°, 0.0
- 2: H19-O1-N2-C3 -179°; N2-C3-C4-C5 63°; C3-C4-C5-O6 62°; C4-C5-O6-C7 106°; C5-O6-C7-N8 3°, 1.6
- 3: H19-O1-N2-C3 -180°; N2-C3-C4-C5 64°; C3-C4-C5-O6 62°; C4-C5-O6-C7 178°; C5-O6-C7-N8 -3°, 4.3

**CCNC(=S)NF**

- 1: C1-C2-N3-C4 86°; C2-N3-C4-S5 2°; N3-C4-N6-F7 26°, 0.0
- 2: C1-C2-N3-C4 -169°; C2-N3-C4-S5 0°; N3-C4-N6-F7 -26°, 0.8
- 3: C1-C2-N3-C4 84°; C2-N3-C4-S5 1°; N3-C4-N6-F7 179°, 33.1
- 4: C1-C2-N3-C4 -175°; C2-N3-C4-S5 1°; N3-C4-N6-F7 179°, 34.0
- 5: C1-C2-N3-C4 179°; C2-N3-C4-S5 -178°; N3-C4-N6-F7 0°, 41.2

**CS(=O)(=O)CCCCC[N+](=O)[O-]**

- 1: C1-S2-C5-C6 -168°; S2-C5-C6-C7 -60°; C5-C6-C7-C8 -56°; C6-C7-C8-C9 -71°; C7-C8-C9-N10 72°, 0.0
- 2: C1-S2-C5-C6 -164°; S2-C5-C6-C7 -58°; C5-C6-C7-C8 -56°; C6-C7-C8-C9 -176°; C7-C8-C9-N10 63°, 0.6
- 3: C1-S2-C5-C6 -71°; S2-C5-C6-C7 179°; C5-C6-C7-C8 175°; C6-C7-C8-C9 57°; C7-C8-C9-N10 55°, 0.9
- 4: C1-S2-C5-C6 179°; S2-C5-C6-C7 -178°; C5-C6-C7-C8 -179°; C6-C7-C8-C9 -177°; C7-C8-C9-N10 -60°, 1.6
- 5: C1-S2-C5-C6 -52°; S2-C5-C6-C7 -56°; C5-C6-C7-C8 -56°; C6-C7-C8-C9 -178°; C7-C8-C9-N10 61°, 2.7